## Conformers (computed, isolated molecules, atoms numbered as in the SMILES, hydrogens last, from a machine-learned potential, ±0.4 kJ/mol)

### FC(F)(F)O[C@@H]1CCO[C@@H]2NCCCC[C@@H]12

| conformer | shape | ΔE (kJ/mol) |
| --- | --- | --- |
| 1 | F1-C2-O5-C6 56°; C2-O5-C6-C7 -104°; O5 on C6 equatorial; N11 on C10 equatorial; C15 on C16 equatorial | 0.00 |
| 2 | F1-C2-O5-C6 -64°; C2-O5-C6-C7 -102°; O5 on C6 equatorial; N11 on C10 equatorial; C15 on C16 equatorial | 4.87 |
| 3 | F1-C2-O5-C6 56°; C2-O5-C6-C7 -99°; O5 on C6 equatorial; N11 on C10 equatorial; C15 on C16 equatorial | 8.43 |

### FC(F)(F)O[C@@H]1CCO[C@@H]2NCCCC[C@H]12

| conformer | shape | ΔE (kJ/mol) |
| --- | --- | --- |
| 1 | F1-C2-O5-C6 58°; C2-O5-C6-C7 -102°; O5 on C6 equatorial; N11 on C10 equatorial; C15 on C16 axial | 0.00 |
| 2 | F1-C2-O5-C6 -70°; C2-O5-C6-C7 -161°; O5 on C6 equatorial; N11 on C10 equatorial; C15 on C16 axial | 1.64 |
| 3 | F1-C2-O5-C6 78°; C2-O5-C6-C7 -63°; O5 on C6 equatorial; N11 on C10 equatorial; C15 on C16 axial | 3.38 |
| 4 | F1-C2-O5-C6 45°; C2-O5-C6-C7 -167°; O5 on C6 equatorial; N11 on C10 equatorial; C15 on C16 axial | 5.87 |
| 5 | F1-C2-O5-C6 -64°; C2-O5-C6-C7 -102°; O5 on C6 axial; N11 on C10 axial; C15 on C16 equatorial | 21.18 |

### FC(F)(F)O[C@@H]1CCO[C@H]2NCCCC[C@@H]21

| conformer | shape | ΔE (kJ/mol) |
| --- | --- | --- |
| 1 | F1-C2-O5-C6 58°; C2-O5-C6-C7 -101°; O5 on C6 axial; N11 on C10 equatorial; C15 on C16 equatorial | 0.00 |
| 2 | F1-C2-O5-C6 58°; C2-O5-C6-C7 -103°; O5 on C6 axial; N11 on C10 equatorial; C15 on C16 equatorial | 9.44 |
| 3 | F1-C2-O5-C6 64°; C2-O5-C6-C7 -146° | 35.65 |

### FC(F)(F)O[C@@H]1CCO[C@H]2NCCCC[C@H]21

| conformer | shape | ΔE (kJ/mol) |
| --- | --- | --- |
| 1 | F1-C2-O5-C6 56°; C2-O5-C6-C7 -101°; O5 on C6 equatorial; N11 on C10 axial; C15 on C16 equatorial | 0.00 |
| 2 | F1-C2-O5-C6 78°; C2-O5-C6-C7 -68°; O5 on C6 equatorial; N11 on C10 axial; C15 on C16 equatorial | 3.31 |
| 3 | F1-C2-O5-C6 56°; C2-O5-C6-C7 -101°; O5 on C6 equatorial; N11 on C10 axial; C15 on C16 equatorial | 5.27 |
| 4 | F1-C2-O5-C6 176°; C2-O5-C6-C7 -101°; O5 on C6 equatorial; N11 on C10 axial; C15 on C16 equatorial | 5.38 |
| 5 | F1-C2-O5-C6 176°; C2-O5-C6-C7 -100° | 8.82 |

### FC(F)(F)OC1CCOCC1

| conformer | shape | ΔE (kJ/mol) |
| --- | --- | --- |
| 1 | F1-C2-O5-C6 -178°; C2-O5-C6-C7 -138°; O5 on C6 axial | 0.00 |
| 2 | F1-C2-O5-C6 -43°; C2-O5-C6-C7 173°; O5 on C6 equatorial | 1.74 |
| 3 | F1-C2-O5-C6 48°; C2-O5-C6-C7 -86°; O5 on C6 equatorial | 10.97 |
| 4 | F1-C2-O5-C6 -63°; C2-O5-C6-C7 140° | 23.86 |
| 5 | F1-C2-O5-C6 177°; C2-O5-C6-C7 152° | 27.00 |

### FC(F)(F)O[C@@H]1CCOC[C@@H]1/N=N/c1ncc2c(n1)CCSCC2

| conformer | shape | ΔE (kJ/mol) |
| --- | --- | --- |
| 1 | F1-C2-O5-C6 59°; C2-O5-C6-C7 -110°; C10-C11-N12-N13 119°; N12-N13-C14-N15 131°; O5 on C6 axial; N12 on C11 equatorial | 0.00 |
| 2 | F1-C2-O5-C6 178°; C2-O5-C6-C7 -106°; C10-C11-N12-N13 145°; N12-N13-C14-N15 135°; O5 on C6 axial; N12 on C11 equatorial | 0.44 |
| 3 | F1-C2-O5-C6 179°; C2-O5-C6-C7 -108°; C10-C11-N12-N13 98°; N12-N13-C14-N15 -59°; O5 on C6 axial; N12 on C11 equatorial | 1.66 |
| 4 | F1-C2-O5-C6 58°; C2-O5-C6-C7 -111°; C10-C11-N12-N13 149°; N12-N13-C14-N15 53°; O5 on C6 axial; N12 on C11 equatorial | 12.81 |